Relaxed molecules, computed positions (Å). Atoms in the order of the SMILES, hydrogens last

C=C(C)NC(=S)NS(C)(=O)=O

atom x y z
C1 2.497 1.164 -1.011
C2 1.905 0.291 -0.191
C3 2.534 -0.195 1.079
N4 0.637 -0.300 -0.376
C5 -0.289 -0.132 -1.336
S6 -0.214 0.769 -2.712
N7 -1.468 -0.877 -1.095
S8 -2.208 -1.051 0.372
C9 -2.591 0.593 0.876
O10 -1.232 -1.566 1.284
O11 -3.416 -1.750 0.109
H12 3.471 1.534 -0.728
H13 2.052 1.502 -1.928
H14 1.911 0.046 1.942
H15 3.508 0.264 1.215
H16 2.662 -1.280 1.058
H17 0.370 -0.951 0.353
H18 -2.131 -0.777 -1.853
H19 -3.290 1.020 0.163
H20 -3.040 0.525 1.863
H21 -1.669 1.171 0.915

Double bonds: C1=C2, C5=S6, S8=O10, S8=O11

Angles: C1–C2–C3 123°, C1–C2–N4 126°, C3–C2–N4 111°, C2–N4–C5 131°, N4–C5–S6 129°, N4–C5–N7 113°, S6–C5–N7 118°, C5–N7–S8 125°, N7–S8–C9 105°, N7–S8–O10 107°, N7–S8–O11 106°, C9–S8–O10 108°, C9–S8–O11 109°, O10–S8–O11 121°

N#C[C@@](N)(CO)c1ccco1

atom x y z
N1 1.745 2.011 -1.603
C2 1.154 1.390 -0.824
C3 0.392 0.688 0.242
N4 1.133 0.596 1.486
C5 -0.878 1.517 0.509
O6 -0.561 2.819 0.945
C7 0.022 -0.687 -0.213
C8 0.037 -1.891 0.409
C9 -0.488 -2.827 -0.540
C10 -0.777 -2.115 -1.655
O11 -0.475 -0.799 -1.473
H12 2.061 0.227 1.325
H13 1.227 1.527 1.875
H14 -1.501 1.522 -0.387
H15 -1.412 1.029 1.322
H16 -0.255 3.329 0.190
H17 0.372 -2.076 1.414
H18 -0.624 -3.886 -0.408
H19 -1.177 -2.373 -2.617

Triple bond: N1#C2
Aromatic bonds: C7:C8, C7:O11, C8:C9, C9:C10, C10:O11

Angles: N1–C2–C3 176°, C2–C3–N4 113°, C2–C3–C5 107°, C2–C3–C7 110°, N4–C3–C5 108°, N4–C3–C7 109°, C5–C3–C7 110°, C3–C5–O6 111°, C3–C7–C8 132°, C3–C7–O11 117°, C8–C7–O11 111°, C7–C8–C9 106°, C8–C9–C10 106°, C9–C10–O11 111°, C7–O11–C10 107°

C#CCCC(=N)c1ccc([N+](=O)[O-])cc1

atom x y z
C1 0.291 0.970 5.214
C2 0.305 1.408 4.091
C3 0.315 1.904 2.718
C4 0.154 0.765 1.717
C5 0.150 1.202 0.270
N6 0.267 2.406 -0.137
C7 -0.004 0.137 -0.764
C8 0.000 0.496 -2.116
C9 -0.147 -0.464 -3.103
C10 -0.302 -1.790 -2.722
N11 -0.464 -2.814 -3.761
O12 -0.616 -3.972 -3.397
O13 -0.440 -2.446 -4.926
C14 -0.309 -2.181 -1.394
C15 -0.159 -1.206 -0.417
H16 0.280 0.599 6.208
H17 -0.493 2.629 2.598
H18 1.253 2.433 2.540
H19 0.957 0.040 1.865
H20 -0.776 0.232 1.927
H21 0.365 3.054 0.640
H22 0.121 1.537 -2.372
H23 -0.146 -0.206 -4.151
H24 -0.433 -3.222 -1.144
H25 -0.166 -1.510 0.620

Double bonds: C5=N6, N11=O12
Triple bond: C1#C2
Aromatic bonds: C7:C8, C7:C15, C8:C9, C9:C10, C10:C14, C14:C15

Angles: C1–C2–C3 179°, C2–C3–C4 111°, C3–C4–C5 114°, C4–C5–N6 125°, C4–C5–C7 117°, N6–C5–C7 117°, C5–C7–C8 119°, C5–C7–C15 122°, C8–C7–C15 119°, C7–C8–C9 121°, C8–C9–C10 119°, C9–C10–N11 119°, C9–C10–C14 122°, N11–C10–C14 119°, C10–N11–O12 118°, C10–N11–O13 118°, O12–N11–O13 125°, C10–C14–C15 118°, C7–C15–C14 121°

C=CC[C@@H](C=C)C[C@@H](C=C)C(N)=O

atom x y z
C1 1.509 -2.420 -0.728
C2 0.254 -2.049 -0.984
C3 -0.127 -0.772 -1.663
C4 -1.130 0.071 -0.847
C5 -2.492 -0.563 -0.912
C6 -3.237 -0.969 0.115
C7 -0.658 0.308 0.582
C8 0.722 0.984 0.675
C9 0.692 2.385 0.151
C10 1.341 2.782 -0.943
C11 1.126 0.967 2.142
N12 1.882 -0.107 2.504
O13 0.781 1.823 2.933
H14 1.734 -3.361 -0.245
H15 2.347 -1.799 -1.021
H16 -0.562 -2.699 -0.683
H17 -0.587 -0.998 -2.630
H18 0.770 -0.188 -1.874
H19 -1.200 1.040 -1.351
H20 -2.880 -0.702 -1.916
H21 -4.206 -1.417 -0.053
H22 -2.917 -0.861 1.142
H23 -0.615 -0.648 1.110
H24 -1.380 0.932 1.114
H25 1.449 0.399 0.109
H26 0.096 3.086 0.722
H27 1.285 3.804 -1.288
H28 1.954 2.098 -1.515
H29 2.008 -0.875 1.871
H30 2.043 -0.254 3.483

Double bonds: C1=C2, C5=C6, C9=C10, C11=O13

Angles: C1–C2–C3 124°, C2–C3–C4 113°, C3–C4–C5 110°, C3–C4–C7 112°, C5–C4–C7 113°, C4–C5–C6 127°, C4–C7–C8 114°, C7–C8–C9 112°, C7–C8–C11 107°, C9–C8–C11 111°, C8–C9–C10 124°, C8–C11–N12 114°, C8–C11–O13 123°, N12–C11–O13 123°